**Isomers of C14H19ClO (computed, gas phase, 298.15 K, machine-learned potential, ±1.1 kJ/mol)**

| isomer | relative enthalpy (kJ/mol) |
| --- | --- |
| OCC[C@@H]1CC[C@@H](c2ccc(Cl)cc2)CC1 | 0 |
| OCC[C@@H]1CC[C@H](c2ccc(Cl)cc2)CC1 | 8 |